A distorted molecule: calculated positions (Å) and forces (meV/Å, ±9); atoms in the order of the SMILES, hydrogens last

## Nc1ccc(/C=C\Cl)cc1

Energy above the relaxed shape: 323 meV

{"atoms": ["N", "C", "C", "C", "C", "C", "C", "Cl", "C", "C", "H", "H", "H", "H", "H", "H", "H", "H"],
 "positions": [[1.135, 2.463, -1.879], [0.612, 1.433, -1.077], [-0.724, 1.576, -0.613], [-1.214, 0.582, 0.247], [-0.442, -0.57, 0.596], [-1.07, -1.541, 1.439], [-0.631, -2.743, 1.926], [0.858, -3.541, 1.643], [0.845, -0.67, 0.04], [1.354, 0.363, -0.763], [1.889, 2.204, -2.498], [0.462, 3.05, -2.357], [-1.329, 2.401, -0.801], [-2.187, 0.667, 0.612], [-2.044, -1.238, 1.754], [-1.323, -3.326, 2.579], [1.471, -1.51, 0.286], [2.395, 0.276, -1.152]],
 "forces": [[52.0, 127.0, -111.0], [-1991.0, 2871.0, -1312.0], [1329.0, -2648.0, 1493.0], [2067.0, -124.0, -1077.0], [288.0, 1113.0, -1125.0], [1043.0, -1657.0, 659.0], [-1840.0, 638.0, 378.0], [76.0, 87.0, -70.0], [-180.0, 571.0, 235.0], [1894.0, -2453.0, 527.0], [-118.0, -69.0, 177.0], [133.0, -324.0, 273.0], [-679.0, 1344.0, -581.0], [-1413.0, 124.0, 605.0], [-586.0, -186.0, 349.0], [837.0, 533.0, -660.0], [35.0, -36.0, -95.0], [-944.0, 90.0, 335.0]]}